Deprotonation enthalpies, calculated (isolated molecules, 298.15 K, from a machine-learned potential, ±0.5 kcal/mol)

**CS(=O)(=O)CN=CCC(F)(F)F**

ion formed: atom | deprotonation enthalpy (kcal/mol)
- CS(=O)(=O)[CH-]N=CCC(F)(F)F: C | 348.0
- [CH2-]S(=O)(=O)CN=CCC(F)(F)F: C | 360.0

**CS(=O)(=O)CN=CCC(N)=O**

- CS(=O)(=O)CN=C[CH-]C(N)=O: C | 336.0
- CS(=O)(=O)[CH-]N=CCC(N)=O: C | 348.3
- CS(=O)(=O)CN=CCC([NH-])=O: N | 348.5
- [CH2-]S(=O)(=O)CN=CCC(N)=O: C | 356.7

**CS(=O)(=O)CN=CCC1CC1**

- CS(=O)(=O)[CH-]N=CCC1CC1: C | 357.4
- [CH2-]S(=O)(=O)CN=CCC1CC1: C | 364.4

**CS(=O)(=O)CN=CCCN**

- CS(=O)(=O)[CH-]N=CCCN: C | 356.7
- [CH2-]S(=O)(=O)CN=CCCN: C | 362.3
- CS(=O)(=O)CN=CCC[NH-]: N | 380.9

**CS(=O)(=O)CN=CCS**

- CS(=O)(=O)CN=CC[S-]: S | 336.4
- CS(=O)(=O)[CH-]N=CCS: C | 351.5
- [CH2-]S(=O)(=O)CN=CCS: C | 362.0

**CS(=O)(=O)CN=CC[N+](=O)[O-]**

- CS(=O)(=O)CN=C[CH-][N+](=O)[O-]: C | 323.6
- CS(=O)(=O)[CH-]N=CC[N+](=O)[O-]: C | 342.0
- [CH2-]S(=O)(=O)CN=CC[N+](=O)[O-]: C | 356.4

**CSCC=NCC#N**

- CSCC=N[CH-]C#N: C | 349.7

**CSCC=NCC(=O)O**

- CSCC=NCC(=O)[O-]: O | 336.3
- CSCC=N[CH-]C(=O)O: C | 346.0

**CSCC=NCC(N)=O**

- CSCC=N[CH-]C(N)=O: C | 353.9
- CSCC=NCC([NH-])=O: N | 357.1